Computed bonds broken and formed (isolated molecules, 298.15 K, bond dissociation enthalpies in kJ/mol, ±2 kJ/mol)

FC(F)(F)c1cncnc1 + chlorine, ClCl -> FC(F)(F)c1cncnc1Cl + hydrogen chloride, Cl
Broken: C-H in FC(F)(F)c1cncnc1 449.9, Cl-Cl in chlorine, ClCl 242.0
Formed: C-Cl in FC(F)(F)c1cncnc1Cl 378.4, H-Cl in hydrogen chloride, Cl 431.1
ΔH = 691.9 - 809.5 = -117.6 kJ/mol

Fc1cnc(C(F)(F)F)nc1 + hydrogen chloride, Cl -> FC(F)(F)c1ncc(Cl)cn1 + hydrogen fluoride, F
Broken: C-F in Fc1cnc(C(F)(F)F)nc1 523.5, Cl-H in hydrogen chloride, Cl 431.1
Formed: C-Cl in FC(F)(F)c1ncc(Cl)cn1 404.6, F-H in hydrogen fluoride, F 570.3
ΔH = 954.6 - 974.9 = -20.3 kJ/mol